Reaction enthalpies from bond strengths (computed, isolated molecules, 298.15 K, bond dissociation enthalpies in kcal/mol, from a machine-learned potential, ±0.4 kcal/mol):

O=CC1=CC1Cl + hydrogen ([H][H]) → formaldehyde (C=O) + ClC1C=C1: ΔH -2.4 kcal/mol
  broken: C-C in O=CC1=CC1Cl 91.7, H-H in hydrogen ([H][H]) 104.1
  formed: C-H in formaldehyde (C=O) 88.1, C-H in ClC1C=C1 110.1